## Effects of one substituent, computed (gas phase, 298.15 K, from a machine-learned potential, ±0.5 kcal/mol)

### Deprotonation enthalpy

| substituent | molecule | product | deprotonation enthalpy (kcal/mol) |
| --- | --- | --- | --- |
| nitro | O=C(Cc1ccccc1)C[N+](=O)[O-] | O=C([CH-][N+](=O)[O-])Cc1ccccc1 | 328.6 |
| cyano | N#CCC(=O)Cc1ccccc1 | N#C[CH-]C(=O)Cc1ccccc1 | 333.8 |
| acetyl | CC(=O)CC(=O)Cc1ccccc1 | CC(=O)[CH-]C(=O)Cc1ccccc1 | 336.7 |
| carbamoyl | NC(=O)CC(=O)Cc1ccccc1 | NC(=O)[CH-]C(=O)Cc1ccccc1 | 338.5 |
| vinyl | C=CCC(=O)Cc1ccccc1 | C=C[CH-]C(=O)Cc1ccccc1 | 348.2 |
| silyl | O=C(C[SiH3])Cc1ccccc1 | O=C([CH-][SiH3])Cc1ccccc1 | 350.1 |
| mercapto | O=C(CS)Cc1ccccc1 | O=C([CH-]S)Cc1ccccc1 | 351.6 |
| hydroxymethyl | O=C(CCO)Cc1ccccc1 | O=C([CH-]CO)Cc1ccccc1 | 354.0 |
| hydroxy | O=C(CO)Cc1ccccc1 | O=C([CH-]O)Cc1ccccc1 | 356.8 |
| amino | NCC(=O)Cc1ccccc1 | N[CH-]C(=O)Cc1ccccc1 | 359.9 |
| methoxy | COCC(=O)Cc1ccccc1 | CO[CH-]C(=O)Cc1ccccc1 | 360.0 |
| methyl | CCC(=O)Cc1ccccc1 | C[CH-]C(=O)Cc1ccccc1 | 362.8 |

### Proton affinity

| substituent | molecule | product | proton affinity (kcal/mol) |
| --- | --- | --- | --- |
| trifluoromethyl | N#CCC(N)CC(F)(F)F | N#CCC([NH3+])CC(F)(F)F | 206.6 |
| fluoro | N#CCC(N)CF | N#CCC([NH3+])CF | 207.9 |
| H | CC(N)CC#N | CC([NH3+])CC#N | 211.3 |
| ethyl | CCCC(N)CC#N | CCCC([NH3+])CC#N | 214.0 |
| methylthio | CSCC(N)CC#N | CSCC([NH3+])CC#N | 214.9 |
| vinyl | C=CCC(N)CC#N | C=CCC([NH3+])CC#N | 215.1 |
| carboxy | N#CCC(N)CC(=O)O | N#CCC([NH3+])CC(=O)O | 215.6 |
| methoxy | COCC(N)CC#N | COCC([NH3+])CC#N | 216.7 |
| tert-butyl | CC(C)(C)CC(N)CC#N | CC(C)(C)CC([NH3+])CC#N | 216.7 |
| phenyl | N#CCC(N)Cc1ccccc1 | N#CCC([NH3+])Cc1ccccc1 | 217.3 |
| acetoxy | CC(=O)OCC(N)CC#N | CC(=O)OCC([NH3+])CC#N | 218.3 |
| acetyl | CC(=O)CC(N)CC#N | CC(=O)CC([NH3+])CC#N | 219.3 |

| substituent | molecule | product | proton affinity (kcal/mol) |
| --- | --- | --- | --- |
| methylsulfonyl | CS(=O)(=O)c1cncc(S)c1 | CS(=O)(=O)c1c[nH+]cc(S)c1 | 213.7 |
| fluoro | Fc1cncc(S)c1 | Fc1c[nH+]cc(S)c1 | 215.0 |
| formyl | O=Cc1cncc(S)c1 | O=Cc1c[nH+]cc(S)c1 | 215.1 |
| carbamoyl | NC(=O)c1cncc(S)c1 | NC(=O)c1c[nH+]cc(S)c1 | 218.5 |
| methoxycarbonyl | COC(=O)c1cncc(S)c1 | COC(=O)c1c[nH+]cc(S)c1 | 219.8 |
| H | Sc1cccnc1 (3-mercaptopyridine) | Sc1ccc[nH+]c1 | 221.1 |
| acetoxy | CC(=O)Oc1cncc(S)c1 | CC(=O)Oc1c[nH+]cc(S)c1 | 222.3 |
| methylthio | CSc1cncc(S)c1 | CSc1c[nH+]cc(S)c1 | 223.7 |
| methyl | Cc1cncc(S)c1 | Cc1c[nH+]cc(S)c1 | 224.0 |
| methoxy | COc1cncc(S)c1 | COc1c[nH+]cc(S)c1 | 224.3 |
| amino | Nc1cncc(S)c1 | Nc1c[nH+]cc(S)c1 | 226.5 |
| dimethylamino | CN(C)c1cncc(S)c1 | CN(C)c1c[nH+]cc(S)c1 | 231.2 |